Torsional energies, computed (gas phase, the rest relaxed at each angle, atoms numbered as in the SMILES, hydrogens last, from a machine-learned potential, ±0.4 kJ/mol)

CC[C@@H](C)c1ccncc1:

C1-C2-C3-C4 angle (degrees)  torsional energy (kJ/mol)
-150                         12.2
-120                         22.3
-90                          10.6
-60                          5.1
-30                          15.0
0                            23.8
30                           12.5
60                           3.1
90                           7.9
120                          14.8
150                          5.7
180                          0.0

C[S@@](=O)C(Cl)Cl:

C1-S2-C4-Cl5 angle (degrees)  torsional energy (kJ/mol)
-150                          8.9
-120                          20.7
-90                           15.1
-60                           8.7
-30                           17.6
0                             28.8
30                            19.0
60                            1.1
90                            5.0
120                           18.7
150                           16.8
180                           5.2

O=c1cc(O)cc[nH]1:

C3-C4-O5-H10 angle (degrees)  torsional energy (kJ/mol)
-150                          10.6
-120                          19.8
-90                           24.5
-60                           17.9
-30                           5.7
0                             0.0
30                            5.7
60                            17.9
90                            24.5
120                           19.8
150                           10.6
180                           6.4

c1ccc([C@@H]2COCO2)cc1:

C3-C4-C5-C6 angle (degrees)  torsional energy (kJ/mol)
-150                         9.0
-120                         2.6
-90                          1.3
-60                          3.7
-30                          7.3
0                            9.4
30                           9.4
60                           2.5
90                           0.0
120                          3.7
150                          7.1
180                          9.4

N#Cc1ccc(-c2ccncc2)o1:

C5-C6-C7-C8 angle (degrees)  torsional energy (kJ/mol)
-150                         2.5
-120                         11.8
-90                          19.9
-60                          12.2
-30                          2.7
0                            0.0
30                           2.7
60                           12.2
90                           19.9
120                          11.8
150                          2.5
180                          0.0

CC=C=CC(C)C:

C3-C4-C5-C6 angle (degrees)  torsional energy (kJ/mol)
-150                         3.2
-120                         0.1
-90                          3.7
-60                          7.1
-30                          3.2
0                            0.0
30                           3.2
60                           7.1
90                           3.7
120                          0.1
150                          3.2
180                          7.6